Calculated conformers (gas phase, atoms numbered as in the SMILES, hydrogens last, ±0.4 kJ/mol)

CC(=O)N[C@]1(C(C)=O)C[C@H](OC(F)(F)F)[C@H](C)[C@@H]1C=O

conformer	shape	relative energy (kJ/mol)
1	C1-C2-N4-C5 171°; C2-N4-C5-C6 61°; N4-C5-C6-C7 32°; C9-C10-O11-C12 100°; C10-O11-C12-F13 -176°; hydrogen bond N4-H···O20 1.88 Å	0.00
2	C1-C2-N4-C5 -164°; C2-N4-C5-C6 -61°; N4-C5-C6-C7 -39°; C9-C10-O11-C12 95°; C10-O11-C12-F13 -176°	3.05
3	C1-C2-N4-C5 -176°; C2-N4-C5-C6 66°; N4-C5-C6-C7 14°; C9-C10-O11-C12 100°; C10-O11-C12-F13 -176°; hydrogen bond N4-H···O20 1.98 Å	3.87
4	C1-C2-N4-C5 -176°; C2-N4-C5-C6 74°; N4-C5-C6-C7 -3°; C9-C10-O11-C12 105°; C10-O11-C12-F13 -56°; hydrogen bond N4-H···O20 2.09 Å	6.43

CC(=O)N[C@]1(C(C)=O)C[C@H](OC(F)(F)F)[C@@H](C)[C@@H]1C=O

conformer	shape	relative energy (kJ/mol)
1	C1-C2-N4-C5 -168°; C2-N4-C5-C6 -55°; N4-C5-C6-C7 -39°; C9-C10-O11-C12 154°; C10-O11-C12-F13 177°; hydrogen bond N4-H···O11 2.20 Å	0.00
2	C1-C2-N4-C5 -168°; C2-N4-C5-C6 -67°; N4-C5-C6-C7 -27°; C9-C10-O11-C12 97°; C10-O11-C12-F13 -56°	3.36
3	C1-C2-N4-C5 167°; C2-N4-C5-C6 71°; N4-C5-C6-C7 15°; C9-C10-O11-C12 152°; C10-O11-C12-F13 176°; hydrogen bond N4-H···O20 2.25 Å	8.36
4	C1-C2-N4-C5 -175°; C2-N4-C5-C6 66°; N4-C5-C6-C7 13°; C9-C10-O11-C12 99°; C10-O11-C12-F13 -175°; hydrogen bond N4-H···O20 1.97 Å	13.49
5	C1-C2-N4-C5 -167°; C2-N4-C5-C6 -53°; N4-C5-C6-C7 -42°; C9-C10-O11-C12 -82°; C10-O11-C12-F13 165°	14.79